## Vibrations, computed (isolated molecules, harmonic)

### Nc1ccc(C(=O)/C=C/[C@@H](O)C=O)cc1, C11H11NO3

Harmonic vibrations (cm^-1): 21, 30, 65, 70, 101, 150, 185, 206, 247, 286, 299, 327, 334, 378, 402, 416, 447, 486, 502, 544, 596, 639, 648, 680, 727, 755, 819, 827, 843, 848, 876, 886, 963, 972, 996, 1003, 1027, 1031, 1049, 1090, 1146, 1193, 1198, 1235, 1252, 1309, 1319, 1324, 1344, 1358, 1369, 1394, 1431, 1470, 1558, 1623, 1650, 1669, 1680, 1722, 1776, 2960, 2991, 3162, 3175, 3178, 3206, 3210, 3230, 3582, 3691, 3715
Zero-point energy: 531.7 kJ/mol
Entropy at 298.15 K (vibrations below 60 cm^-1 counted as 60): 499.9 J/(mol K)
Rotational constants (GHz): 1.677, 0.221, 0.203

### SN1CCN(Br)CC1, C4H9BrN2S

Harmonic vibrations (cm^-1): 73, 180, 189, 284, 311, 351, 374, 390, 408, 496, 531, 624, 718, 835, 863, 925, 961, 1006, 1048, 1049, 1076, 1142, 1157, 1190, 1231, 1294, 1304, 1331, 1357, 1378, 1392, 1405, 1465, 1477, 1490, 1503, 2546, 2973, 2974, 3040, 3045, 3105, 3107, 3120, 3121
Zero-point energy: 357.9 kJ/mol
Entropy at 298.15 K (vibrations below 60 cm^-1 counted as 60): 380.1 J/(mol K)
Rotational constants (GHz): 2.644, 0.598, 0.595

### Nc1ncccc1[C@@H]1CO1, C7H8N2O

Harmonic vibrations (cm^-1): 103, 136, 223, 243, 352, 375, 417, 478, 547, 576, 577, 618, 653, 719, 787, 803, 842, 874, 917, 963, 985, 1008, 1056, 1102, 1108, 1157, 1170, 1180, 1231, 1274, 1300, 1323, 1354, 1428, 1496, 1502, 1530, 1621, 1634, 1657, 3122, 3136, 3173, 3177, 3219, 3222, 3549, 3674
Zero-point energy: 380.4 kJ/mol
Entropy at 298.15 K (vibrations below 60 cm^-1 counted as 60): 368.1 J/(mol K)
Rotational constants (GHz): 2.834, 1.106, 0.842

### C(#C[C@@H]1S[C@@H]2CCC[C@H]12)c1cccnc1, C13H13NS

Harmonic vibrations (cm^-1): 7, 31, 45, 76, 131, 153, 219, 289, 318, 345, 367, 404, 444, 490, 508, 541, 545, 611, 634, 673, 690, 718, 769, 802, 818, 819, 873, 888, 909, 935, 946, 972, 973, 1004, 1013, 1042, 1049, 1065, 1079, 1087, 1118, 1134, 1163, 1196, 1202, 1213, 1247, 1260, 1282, 1288, 1300, 1310, 1329, 1349, 1359, 1360, 1363, 1442, 1480, 1489, 1506, 1512, 1607, 1635, 2288, 3031, 3046, 3058, 3081, 3096, 3103, 3107, 3112, 3117, 3174, 3179, 3199, 3214
Zero-point energy: 599.5 kJ/mol
Entropy at 298.15 K (vibrations below 60 cm^-1 counted as 60): 475.3 J/(mol K)
Rotational constants (GHz): 1.334, 0.250, 0.227

### Cc1nnncc1NOC=O, C5H6N4O2

Harmonic vibrations (cm^-1): 29, 58, 129, 156, 175, 262, 285, 315, 393, 430, 488, 533, 569, 644, 745, 784, 811, 850, 934, 942, 978, 1003, 1022, 1029, 1060, 1123, 1164, 1230, 1275, 1364, 1382, 1409, 1435, 1465, 1492, 1502, 1583, 1617, 1790, 3034, 3099, 3116, 3163, 3224, 3443
Zero-point energy: 320.2 kJ/mol
Entropy at 298.15 K (vibrations below 60 cm^-1 counted as 60): 411.5 J/(mol K)
Rotational constants (GHz): 2.210, 0.753, 0.600

### FC[C@H]1CC[C@@H](c2ccc(Cl)cc2)CC1, C13H16ClF

Harmonic vibrations (cm^-1): 37, 43, 63, 103, 139, 178, 219, 219, 244, 286, 349, 362, 381, 416, 418, 454, 472, 499, 537, 642, 693, 733, 739, 772, 794, 830, 838, 843, 888, 900, 950, 955, 963, 984, 1006, 1015, 1034, 1046, 1084, 1100, 1115, 1117, 1120, 1142, 1198, 1201, 1214, 1218, 1250, 1280, 1293, 1308, 1326, 1335, 1349, 1370, 1376, 1387, 1390, 1391, 1413, 1426, 1443, 1484, 1492, 1492, 1506, 1517, 1531, 1620, 1646, 2999, 3005, 3018, 3025, 3044, 3046, 3048, 3063, 3066, 3100, 3101, 3103, 3174, 3179, 3209, 3210
Zero-point energy: 691.2 kJ/mol
Entropy at 298.15 K (vibrations below 60 cm^-1 counted as 60): 485.9 J/(mol K)
Rotational constants (GHz): 1.474, 0.220, 0.208